# Conformers (calculated, isolated molecules, atoms numbered as in the SMILES, hydrogens last, ±0.4 kJ/mol)

## C#C[C@@]1(Cl)C[C@@H]2NC[C@H]2C[C@H]1NC(=O)N[C@H]1CCCN[C@@H]1OC

conformer  shape                                                                                                                                                                                                                                                           relative energy (kJ/mol)
1          C10-C11-N12-C13 -80°; C11-N12-C13-O14 -7°; N12-C13-N15-C16 170°; C13-N15-C16-C17 75°; N20-C21-O22-C23 68°; C2 on C3 axial; Cl4 on C3 equatorial; N7 on C6 equatorial; C8 on C9 equatorial; N12 on C11 equatorial; N15 on C16 equatorial; O22 on C21 equatorial  0.00
2          C10-C11-N12-C13 -82°; C11-N12-C13-O14 -5°; N12-C13-N15-C16 169°; C13-N15-C16-C17 76°; N20-C21-O22-C23 63°                                                                                                                                                       7.28
3          C10-C11-N12-C13 -118°; C11-N12-C13-O14 160°; N12-C13-N15-C16 -171°; C13-N15-C16-C17 -61°; N20-C21-O22-C23 72°                                                                                                                                                   17.48
4          C10-C11-N12-C13 -81°; C11-N12-C13-O14 -7°; N12-C13-N15-C16 169°; C13-N15-C16-C17 69°; N20-C21-O22-C23 71°                                                                                                                                                       18.88

## C#CC(F)(F)[C@@H]1[C@@H]2SCSC[C@@H]2C[C@]1(/C=N/O)P(C)C

conformer  shape                                                                                                                      relative energy (kJ/mol)
1          C2-C3-C6-C7 -50°; C13-C14-C15-N16 -18°; C15-N16-O17-H32 -179°; C13-C14-P18-C19 60°; C6 on C7 equatorial; C13 on C12 axial  0.00
2          C2-C3-C6-C7 62°; C13-C14-C15-N16 -15°; C15-N16-O17-H32 -178°; C13-C14-P18-C19 166°                                         7.19
3          C2-C3-C6-C7 -50°; C13-C14-C15-N16 -19°; C15-N16-O17-H32 -179°; C13-C14-P18-C19 61°                                         8.20
4          C2-C3-C6-C7 -50°; C13-C14-C15-N16 120°; C15-N16-O17-H32 -179°; C13-C14-P18-C19 62°                                         13.24
5          C2-C3-C6-C7 -68°; C13-C14-C15-N16 140°; C15-N16-O17-H32 179°; C13-C14-P18-C19 175°                                         14.46

## C(=N/c1csc2c1OCCCCC2)/[C@@H]1C[C@@H]2CNCO[C@H]2C1

conformer  shape                                                                                 relative energy (kJ/mol)
1          C1-N2-C3-C4 -118°; N2-C1-C14-C15 -120°; C15 on C16 equatorial; C22 on C21 equatorial  0.00
2          C1-N2-C3-C4 121°; N2-C1-C14-C15 -122°; C15 on C16 equatorial; C22 on C21 equatorial   1.63
3          C1-N2-C3-C4 -116°; N2-C1-C14-C15 -122°; C15 on C16 equatorial; C22 on C21 equatorial  5.95
4          C1-N2-C3-C4 -70°; N2-C1-C14-C15 -134°; C15 on C16 equatorial; C22 on C21 equatorial   5.95
5          C1-N2-C3-C4 -116°; N2-C1-C14-C15 -173°; C15 on C16 equatorial; C22 on C21 equatorial  6.14